A relaxed molecule: calculated positions (Å); atoms in the order of the SMILES, hydrogens last

26
C12H11FO2
C -0.455 -2.550 -3.360
C 0.268 -1.993 -2.379
C -0.356 -1.150 -1.379
C 0.230 -0.523 -0.333
C 1.691 -0.637 -0.077
O 2.339 -1.639 -0.322
C 2.417 0.583 0.456
O 3.792 0.347 0.539
C -0.570 0.367 0.542
C -1.426 1.326 -0.002
C -2.210 2.134 0.813
C -2.122 1.972 2.182
F -2.871 2.749 2.978
C -1.282 1.037 2.763
C -0.508 0.239 1.934
H 0.004 -3.173 -4.113
H -1.525 -2.397 -3.421
H 1.331 -2.170 -2.315
H -1.422 -0.990 -1.506
H 2.011 0.849 1.435
H 2.200 1.421 -0.215
H 3.915 -0.563 0.237
H -1.468 1.451 -1.075
H -2.871 2.883 0.402
H -1.250 0.939 3.837
H 0.138 -0.510 2.373

SMILES: C=C/C=C(\C(=O)CO)c1ccc(F)cc1